Tautomers (computed, isolated molecules, 298.15 K, ±0.4 kcal/mol)

tautomer A: tautomer B | ΔH (A to B) (kcal/mol) | ΔG (A to B) (kcal/mol)
O=C(O)c1ncc[nH]1: O=C(O)C1N=CC=N1 | 25.3 | 24.7
O=C(O)c1ncc[nH]1: OC(O)=C1N=CC=N1 | 22.3 | 22.9